**Calculated geometry and vibrations (isolated molecules, Å, at the energy minimum)**

Fc1ccc(/C=C/C=C\C=C\c2ccco2)cc1, C16H13FO:

Frequencies (harmonic, cm-1): 16, 27, 36, 57, 87, 108, 140, 178, 179, 210, 247, 313, 316, 375, 379, 419, 420, 472, 478, 534, 555, 603, 641, 660, 678, 721, 746, 768, 780, 806, 812, 824, 841, 870, 873, 880, 881, 899, 948, 948, 958, 974, 987, 1010, 1031, 1032, 1048, 1104, 1114, 1170, 1178, 1188, 1218, 1232, 1258, 1270, 1289, 1294, 1300, 1318, 1324, 1340, 1353, 1426, 1436, 1456, 1525, 1550, 1589, 1631, 1641, 1654, 1665, 1679, 3139, 3147, 3166, 3169, 3173, 3182, 3190, 3197, 3216, 3217, 3258, 3269, 3292
Zero-point energy: 152.4 kcal/mol
Entropy at 298.15 K (vibrations below 60 cm^-1 counted as 60): 534.8 J/(mol K)
Rotational constants (GHz): 0.879, 0.121, 0.106

31
C16H13FO
F 1.817 1.747 -6.294
C 1.021 1.579 -5.225
C -0.301 1.971 -5.305
C -1.110 1.792 -4.190
C -0.615 1.233 -3.007
C -1.520 1.078 -1.870
C -1.224 0.562 -0.661
C -2.206 0.462 0.391
C -2.001 -0.029 1.636
C -0.759 -0.547 2.153
C -0.644 -1.028 3.408
C 0.564 -1.561 3.977
C 0.837 -2.077 5.211
C 2.214 -2.455 5.198
C 2.674 -2.143 3.962
O 1.688 -1.598 3.203
C 0.733 0.849 -2.973
C 1.555 1.019 -4.076
H -0.680 2.404 -6.219
H -2.148 2.093 -4.235
H -2.536 1.423 -2.037
H -0.221 0.207 -0.459
H -3.200 0.820 0.146
H -2.843 -0.040 2.319
H 0.117 -0.553 1.517
H -1.506 -1.033 4.064
H 0.136 -2.171 6.021
H 2.782 -2.898 5.996
H 3.632 -2.243 3.485
H 1.150 0.414 -2.077
H 2.594 0.726 -4.058

O=C[C@@H]1CNC1=O, C4H5NO2:

Frequencies (harmonic, cm-1): 78, 95, 208, 246, 402, 476, 646, 680, 744, 833, 901, 990, 999, 1065, 1099, 1153, 1176, 1196, 1301, 1343, 1398, 1420, 1533, 1772, 1860, 2968, 3083, 3107, 3148, 3634
Zero-point energy: 56.5 kcal/mol
Entropy at 298.15 K (vibrations below 60 cm^-1 counted as 60): 342.1 J/(mol K)
Rotational constants (GHz): 4.655, 2.335, 1.780

12
C4H5NO2
O -2.235 -0.737 -0.425
C -1.236 -1.197 0.070
C -0.085 -0.368 0.557
C -0.135 1.143 0.265
N 1.021 0.945 -0.617
C 1.133 -0.397 -0.414
O 1.870 -1.246 -0.831
H -1.101 -2.286 0.172
H 0.196 -0.656 1.569
H 0.071 1.779 1.121
H -1.039 1.455 -0.250
H 1.539 1.564 -1.217

NC(=O)c1cnc(CO)cn1, C6H7N3O2:

Frequencies (harmonic, cm-1): 29, 72, 90, 158, 256, 265, 299, 334, 398, 416, 454, 498, 527, 614, 628, 659, 734, 741, 802, 865, 925, 979, 1042, 1049, 1098, 1114, 1177, 1198, 1268, 1274, 1294, 1320, 1354, 1420, 1473, 1512, 1520, 1584, 1606, 1636, 1769, 3012, 3041, 3176, 3221, 3601, 3715, 3746
Zero-point energy: 85.7 kcal/mol
Entropy at 298.15 K (vibrations below 60 cm^-1 counted as 60): 412.9 J/(mol K)
Rotational constants (GHz): 3.445, 0.597, 0.510

18
C6H7N3O2
N 2.525 2.425 -0.055
C 2.247 1.336 -0.799
O 2.909 0.957 -1.748
C 1.018 0.591 -0.365
C 0.636 -0.554 -1.047
N -0.455 -1.241 -0.696
C -1.156 -0.780 0.334
C -2.384 -1.562 0.727
O -2.614 -2.646 -0.129
C -0.765 0.375 1.017
N 0.317 1.061 0.674
H 3.319 2.986 -0.298
H 1.914 2.680 0.699
H 1.220 -0.909 -1.883
H -2.259 -1.916 1.755
H -3.248 -0.892 0.717
H -1.880 -2.656 -0.758
H -1.343 0.746 1.854